# Geometry and vibrations, calculated (isolated molecules, Å, at the energy minimum)

## O/N=C/c1ccc(C#Cn2ccnn2)nn1, C9H6N6O

22
O/N=C/c1ccc(C#Cn2ccnn2)nn1
N 4.533 -0.768 -0.685
C 5.598 0.811 -1.733
H -2.476 -1.887 1.541
H 3.806 2.145 -1.951
O -6.151 -0.500 1.635
C -0.178 0.073 0.038
C -2.761 0.045 0.629
H 6.453 1.283 -2.179
N 5.686 -0.420 -1.143
N -0.945 1.111 -0.312
H -6.488 -1.266 2.106
N -2.237 1.091 -0.014
C 4.313 1.254 -1.635
C -2.004 -1.067 1.022
N 3.666 0.252 -0.977
C 1.201 0.157 -0.325
C -0.669 -1.053 0.717
C -4.198 0.156 0.883
H -4.713 1.045 0.535
C 2.367 0.188 -0.625
N -4.799 -0.787 1.497
H -0.006 -1.864 0.976

Vibrational wavenumbers, cm⁻¹: 28, 30, 35, 78, 119, 130, 174, 179, 241, 258, 349, 413, 424, 438, 439, 482, 496, 545, 564, 627, 656, 678, 697, 786, 788, 828, 868, 881, 883, 936, 966, 1004, 1011, 1012, 1056, 1076, 1116, 1122, 1167, 1175, 1235, 1256, 1289, 1303, 1353, 1376, 1422, 1471, 1507, 1542, 1587, 1628, 1677, 2337, 3161, 3209, 3225, 3285, 3305, 3834
Zero-point energy: 393 kJ/mol
Entropy at 298.15 K (vibrations below 60 cm^-1 counted as 60): 489.3 J/(mol K)
Rotational constants (GHz): 3.436, 0.152, 0.146

## O/N=C\c1ccc(C#Cn2ccnn2)nn1, C9H6N6O

22
O/N=C\c1ccc(C#Cn2ccnn2)nn1
C 0.553 1.491 2.000
H 1.685 3.261 5.092
N 1.407 -0.754 2.070
N 2.093 1.486 4.764
C 1.269 0.463 2.626
H 2.430 -0.391 4.228
N 0.866 -1.029 0.899
N -2.609 -0.804 -5.007
C -0.881 -0.723 -2.064
H 0.455 2.456 2.462
C -0.014 1.208 0.780
H -0.584 1.941 0.229
C -1.280 -2.228 -3.940
C 1.953 0.530 3.924
N -1.422 -1.062 -3.250
C -0.392 -0.444 -1.000
N -2.246 -0.201 -3.928
H -2.217 -2.714 -5.880
C -2.041 -2.048 -5.056
C 0.169 -0.076 0.261
H -0.672 -3.033 -3.574
O 1.478 2.673 4.363

Vibrational wavenumbers, cm⁻¹: 23, 30, 36, 52, 105, 134, 186, 205, 271, 306, 326, 381, 417, 458, 486, 529, 534, 546, 608, 626, 655, 697, 736, 785, 792, 831, 866, 867, 880, 933, 936, 946, 1004, 1010, 1057, 1077, 1117, 1133, 1144, 1178, 1233, 1263, 1304, 1331, 1360, 1377, 1391, 1433, 1504, 1541, 1587, 1619, 1694, 2337, 3201, 3212, 3270, 3284, 3304, 3839
Zero-point energy: 395 kJ/mol
Entropy at 298.15 K (vibrations below 60 cm^-1 counted as 60): 487.9 J/(mol K)
Rotational constants (GHz): 2.765, 0.163, 0.154

## CO[C@@H](C)O, C3H8O2

13
CO[C@@H](C)O
H -2.285 1.023 0.503
O 0.255 0.856 1.295
H 2.272 -0.250 0.171
C 1.700 -0.587 -0.693
H 0.026 0.202 1.962
H 1.810 0.143 -1.500
H 2.073 -1.550 -1.026
H -2.147 -0.163 -0.812
C -0.280 0.412 0.071
O 0.334 -0.767 -0.367
H -0.063 1.225 -0.628
C -1.760 0.135 0.160
H -1.935 -0.679 0.863

Vibrational wavenumbers, cm⁻¹: 122, 192, 235, 291, 338, 394, 540, 573, 855, 932, 1066, 1091, 1138, 1176, 1188, 1234, 1314, 1389, 1418, 1450, 1478, 1493, 1499, 1503, 1523, 3015, 3033, 3050, 3093, 3132, 3150, 3151, 3812
Zero-point energy: 298 kJ/mol
Entropy at 298.15 K (vibrations below 60 cm^-1 counted as 60): 322.6 J/(mol K)
Rotational constants (GHz): 8.469, 3.959, 2.985

## C[C@@H]1CS[C@@H](C(C)(C)C)[C@H]2CC[C@@H](C)[C@]2(N)C1, C15H29NS

46
C[C@@H]1CS[C@@H](C(C)(C)C)[C@H]2CC[C@@H](C)[C@]2(N)C1
C 0.651 1.512 -2.148
H 0.680 0.448 2.090
H -2.009 0.553 2.048
C -2.973 -0.181 0.255
H -2.802 -2.393 2.017
C 2.495 -0.963 0.433
H 0.603 -0.108 -3.591
C 0.669 0.608 -0.888
H -0.083 3.464 -2.699
H -2.058 -1.543 3.365
H -0.077 -2.259 -0.260
H -1.677 -2.291 0.015
C -2.108 -0.400 1.521
H -0.993 0.557 -3.230
H 0.133 1.461 -4.239
C -2.690 -1.417 2.486
C -0.719 -0.726 0.936
H 3.506 -1.989 2.699
H 0.314 3.317 -0.987
C 1.688 -1.418 1.649
H 3.330 -1.650 0.287
H 1.375 -2.450 1.481
H 2.104 -1.771 3.748
H -3.574 -1.068 0.048
H -3.673 0.641 0.401
H -1.175 2.609 -1.616
C -0.671 0.376 -0.168
H 2.071 2.647 -3.310
S 1.660 -0.902 -1.174
H 2.562 2.412 -1.631
C 2.085 1.931 -2.488
H -0.830 1.311 0.385
C 0.422 -0.609 1.951
H 1.286 1.152 -0.165
H -3.672 -1.087 2.827
H 2.933 -0.365 3.079
C -1.989 0.116 -0.904
C -0.128 2.795 -1.839
N -0.782 -2.109 0.450
C 0.056 0.809 -3.367
C 2.613 -1.387 2.864
H 2.922 0.029 0.613
H 0.051 -0.967 2.915
H 2.693 1.080 -2.783
H -1.897 -0.739 -1.573
H -2.321 0.959 -1.504

Vibrational wavenumbers, cm⁻¹: 64, 84, 109, 140, 163, 168, 182, 204, 218, 225, 235, 241, 248, 257, 269, 285, 304, 309, 324, 330, 340, 349, 386, 394, 401, 421, 424, 444, 496, 560, 596, 637, 693, 710, 746, 758, 799, 818, 844, 850, 885, 896, 907, 935, 945, 952, 961, 966, 968, 984, 999, 1002, 1037, 1046, 1053, 1079, 1084, 1104, 1110, 1133, 1153, 1176, 1180, 1208, 1217, 1240, 1254, 1259, 1271, 1277, 1280, 1294, 1305, 1313, 1314, 1321, 1346, 1351, 1356, 1387, 1393, 1399, 1403, 1404, 1411, 1414, 1422, 1430, 1458, 1481, 1484, 1492, 1494, 1498, 1500, 1504, 1505, 1507, 1511, 1512, 1523, 1526, 1668, 2976, 3002, 3010, 3016, 3024, 3026, 3028, 3030, 3034, 3036, 3043, 3053, 3064, 3065, 3083, 3089, 3093, 3097, 3100, 3101, 3103, 3111, 3121, 3123, 3130, 3137, 3141, 3486, 3575
Zero-point energy: 1109 kJ/mol
Entropy at 298.15 K (vibrations below 60 cm^-1 counted as 60): 557.3 J/(mol K)
Rotational constants (GHz): 0.538, 0.391, 0.269

## C[C@@H]1CS[C@@H](C(C)(C)C)[C@H]2CC[C@H](C)[C@]2(N)C1, C15H29NS

46
C[C@@H]1CS[C@@H](C(C)(C)C)[C@H]2CC[C@H](C)[C@]2(N)C1
H -1.511 -1.429 -2.198
H 1.688 -1.199 4.115
C 1.154 -1.164 2.024
H -2.105 -1.023 -0.737
H 0.088 -2.445 -1.023
C 0.974 -0.687 3.468
C 0.946 -1.210 -2.625
C 2.609 -0.881 1.637
C 0.861 -1.687 -1.155
C 0.205 0.155 -2.702
H 1.989 -1.080 -2.917
C -2.293 1.645 -0.046
H -0.030 -0.889 3.835
H 1.527 -3.182 2.679
H 1.800 -2.126 -0.829
H 0.645 2.269 -2.979
C 0.209 -0.353 1.099
H -3.059 1.141 1.894
N -1.754 -0.644 -1.609
C -2.103 1.102 1.370
C -0.575 0.201 -1.369
H 1.159 0.387 3.548
H 2.818 0.189 1.683
H -3.003 3.501 -0.914
C -2.775 3.090 0.069
C -1.061 1.595 -0.957
H -0.158 -2.875 2.269
H 0.521 -1.944 -3.309
H 0.369 0.693 1.382
H -0.240 2.159 -0.501
C 0.872 -2.665 1.976
H 1.932 1.375 -2.167
C 0.495 -0.402 -0.411
H 1.677 1.174 -3.893
S -1.542 -0.611 1.558
H 2.857 -1.233 0.639
H -1.405 1.733 1.928
H 1.039 -3.088 0.989
H 3.275 -1.380 2.342
C 1.165 1.313 -2.940
H -1.338 2.130 -1.869
H -2.008 3.718 0.526
H -0.529 0.154 -3.510
H 1.366 0.255 -0.524
H -3.675 3.161 0.681
H -3.074 1.058 -0.531

Vibrational wavenumbers, cm⁻¹: 64, 85, 98, 139, 161, 170, 197, 207, 215, 231, 234, 242, 246, 258, 270, 293, 303, 307, 317, 340, 346, 359, 388, 397, 412, 427, 430, 460, 494, 519, 601, 670, 700, 712, 748, 758, 804, 814, 836, 852, 878, 891, 903, 935, 945, 952, 960, 966, 969, 982, 996, 1008, 1043, 1046, 1057, 1068, 1079, 1095, 1112, 1124, 1160, 1172, 1181, 1209, 1216, 1233, 1245, 1256, 1275, 1280, 1283, 1291, 1300, 1315, 1324, 1330, 1335, 1352, 1354, 1382, 1392, 1395, 1399, 1403, 1408, 1412, 1421, 1430, 1458, 1479, 1484, 1492, 1494, 1499, 1504, 1504, 1505, 1510, 1511, 1512, 1523, 1526, 1666, 2995, 3004, 3012, 3016, 3025, 3025, 3030, 3033, 3034, 3045, 3051, 3051, 3064, 3067, 3084, 3092, 3093, 3097, 3100, 3101, 3103, 3112, 3114, 3122, 3130, 3137, 3141, 3486, 3579
Zero-point energy: 1109 kJ/mol
Entropy at 298.15 K (vibrations below 60 cm^-1 counted as 60): 556.2 J/(mol K)
Rotational constants (GHz): 0.511, 0.408, 0.283